Bond lengths and angles of COc1ccc(COc2cnco2)cc1 (calculated, gas phase, atoms numbered as in the SMILES, hydrogens last)

| bond | length (Å) |
| --- | --- |
| C1-O2 | 1.415 |
| O2-C3 | 1.357 |
| C3:C4 | 1.390 |
| C4:C5 | 1.396 |
| C5:C6 | 1.385 |
| C6-C7 | 1.501 |
| C7-O8 | 1.433 |
| O8-C9 | 1.331 |
| C9:C10 | 1.354 |
| C10:N11 | 1.397 |
| N11:C12 | 1.284 |
| C12:O13 | 1.363 |
| C6:C14 | 1.399 |
| C14:C15 | 1.381 |
| C15:C3 | 1.399 |
| O13:C9 | 1.353 |

| angle | value (degrees) |
| --- | --- |
| C1-O2-C3 | 117.0 |
| O2-C3-C4 | 124.5 |
| O2-C3-C15 | 115.6 |
| C4-C3-C15 | 119.9 |
| C3-C4-C5 | 119.2 |
| C4-C5-C6 | 121.4 |
| C5-C6-C7 | 121.0 |
| C5-C6-C14 | 118.7 |
| C7-C6-C14 | 120.3 |
| C6-C7-O8 | 112.8 |
| C7-O8-C9 | 114.1 |
| O8-C9-C10 | 136.9 |
| O8-C9-O13 | 113.8 |
| C10-C9-O13 | 109.3 |